Deprotonation enthalpies (calculated, isolated molecules, 298.15 K, ±0.02 eV)

COC(=O)C(O)(C#N)CCC(=O)O:

ion formed: atom, deprotonation enthalpy (eV)
- COC(=O)C(O)(C#N)CCC(=O)[O-]: O, 14.100
- COC(=O)C([O-])(C#N)CCC(=O)O: O, 14.980
- COC(=O)C(O)(C#N)C[CH-]C(=O)O: C, 15.064

Cc1ccc(CC(=C=O)S(C)(=O)=O)cc1:

- [CH2-]S(=O)(=O)C(=C=O)Cc1ccc(C)cc1: C, 15.634

CC(=O)OCC(=O)Nc1cccc(Br)c1:

- CC(=O)OCC(=O)[N-]c1cccc(Br)c1: N, 14.705
- [CH2-]C(=O)OCC(=O)Nc1cccc(Br)c1: C, 15.152
- CC(=O)O[CH-]C(=O)Nc1cccc(Br)c1: C, 15.522

COC(=O)CC=NCS(C)(=O)=O:

- COC(=O)[CH-]C=NCS(C)(=O)=O: C, 14.479
- COC(=O)CC=N[CH-]S(C)(=O)=O: C, 15.313
- [CH2-]S(=O)(=O)CN=CCC(=O)OC: C, 15.768

CC(=O)C(=O)CCc1ccccc1:

- CC(=O)C(=O)[CH-]Cc1ccccc1: C, 15.100
- [CH2-]C(=O)C(=O)CCc1ccccc1: C, 15.264

NCc1ccc(C(N)=O)o1:

- [NH-]C(=O)c1ccc(CN)o1: N, 15.414
- [NH-]Cc1ccc(C(N)=O)o1: N, 16.654

CN(C)C1CC(=O)N(Br)C1:

- CN(C)C1[CH-]C(=O)N(Br)C1: C, 15.554

O=NC(Cc1ccccc1)C(=O)O:

- O=NC(Cc1ccccc1)C(=O)[O-]: O, 14.277

OCC(CCCl)c1ccncc1:

- [O-]CC(CCCl)c1ccncc1: O, 15.563

COCC(=O)OCS:

- COCC(=O)OC[S-]: S, 14.906
- CO[CH-]C(=O)OCS: C, 15.744

O=C(Nc1ccccc1)Nc1cnn[nH]1:

- O=C(Nc1ccccc1)Nc1cnn[n-]1: N, 14.031
- O=C([N-]c1cnn[nH]1)Nc1ccccc1: N, 14.097
- O=C([N-]c1ccccc1)Nc1cnn[nH]1: N, 14.258

CCc1ccccc1C(=O)O:

- CCc1ccccc1C(=O)[O-]: O, 14.715